Reaction enthalpies from bond strengths (calculated, gas phase, 298.15 K, bond dissociation enthalpies in kJ/mol, ±2 kJ/mol)

C=C(C)C1CCC(C2CC2)CC1 + O (water) → CO (methanol) + C=CC1CCC(C2CC2)CC1
Broken: C-C in C=C(C)C1CCC(C2CC2)CC1 411.4, O-H in O (water) 496.4
Formed: C-O in CO (methanol) 384.1, C-H in C=CC1CCC(C2CC2)CC1 451.0
ΔH = 907.8 - 835.1 = 72.7 kJ/mol